Enthalpies of homolysis, calculated (isolated molecules, 298.15 K, ±0.02 eV)

**NCCC=C[N+](=O)[O-]**

bond,radicals formed,enthalpy of homolysis (eV)
C-H,NCCC=[C][N+](=O)[O-] + hydrogen atom ([H]),5.079
C-H,NCC[C]=C[N+](=O)[O-] + hydrogen atom ([H]),4.734
C-C,[CH2]CN + [CH]=C[N+](=O)[O-],4.577
N-H,[NH]CCC=C[N+](=O)[O-] + hydrogen atom ([H]),4.346
C-H,N[CH]CC=C[N+](=O)[O-] + hydrogen atom ([H]),3.983
C-N,amino radical ([NH2]) + [CH2]CC=C[N+](=O)[O-],3.755
C-H,NC[CH]C=C[N+](=O)[O-] + hydrogen atom ([H]),3.705
C-N,[CH]=CCCN + O=[N+][O-],3.141
C-C,[CH2]N + [CH2]C=C[N+](=O)[O-],2.926

**CSCc1ncsn1**

bond,radicals formed,enthalpy of homolysis (eV)
C-H,CSCc1n[c]sn1 + hydrogen atom ([H]),4.881
C-C,[CH2]SC + [c]1ncsn1,4.295
C-H,[CH2]SCc1ncsn1 + hydrogen atom ([H]),4.083
C-H,CS[CH]c1ncsn1 + hydrogen atom ([H]),3.657
C-S,methyl radical ([CH3]) + [S]Cc1ncsn1,3.252
C-S,C[S] + [CH2]c1ncsn1,2.741

**CC(C)c1cscc1O**

bond,radicals formed,enthalpy of homolysis (eV)
C-H,CC(C)c1cs[c]c1O + hydrogen atom ([H]),5.133
C-H,CC(C)c1[c]scc1O + hydrogen atom ([H]),5.099
C-O,CC(C)c1[c]csc1 + hydroxyl radical ([OH]),4.793
C-C,isopropyl radical (C[CH]C) + Oc1[c]csc1,4.529
C-H,[CH2]C(C)c1cscc1O + hydrogen atom ([H]),4.433
C-H,C[C](C)c1cscc1O + hydrogen atom ([H]),4.199
O-H,CC(C)c1cscc1[O] + hydrogen atom ([H]),3.482
C-C,methyl radical ([CH3]) + C[CH]c1cscc1O,3.309

**N#CC(CN)CS**

bond,radicals formed,enthalpy of homolysis (eV)
C-C,[C]#N + NC[CH]CS,5.100
N-H,N#CC(C[NH])CS + hydrogen atom ([H]),4.356
C-H,N#CC([CH]S)CN + hydrogen atom ([H]),4.075
C-H,N#CC([CH]N)CS + hydrogen atom ([H]),3.977
C-H,N#C[C](CN)CS + hydrogen atom ([H]),3.974
S-H,N#CC(CN)C[S] + hydrogen atom ([H]),3.774
C-N,[CH2]C(C#N)CS + amino radical ([NH2]),3.768
C-C,N#C[CH]CN + [CH2]S,3.256
C-S,[CH2]C(C#N)CN + sulfanyl radical ([SH]),3.241
C-C,N#C[CH]CS + [CH2]N,3.236